Calculated deprotonation enthalpies of CC(=O)c1cncc(C(C)C)c1 (isolated molecules, 298.15 K, machine-learned potential, ±2 kJ/mol):

ion formed: atom | deprotonation enthalpy (kJ/mol)
[CH2-]C(=O)c1cncc(C(C)C)c1: C | 1499